Geometry, calculated (gas phase, Å, at the energy minimum)

22
C6H12N2O2
H 0.447 0.744 2.153
O -0.048 2.077 0.764
H 1.096 2.693 -0.857
C -0.379 -1.895 -0.800
H 1.594 2.105 2.013
H 2.835 0.772 0.672
H -0.460 0.045 0.038
C 0.974 1.396 1.458
H -2.844 -2.072 -1.971
N 0.135 -0.765 -0.047
C -1.687 -2.344 -0.235
H 1.017 3.833 0.506
C 1.484 -0.541 -0.011
C -2.820 -2.379 -0.934
H -3.745 -2.721 -0.494
H -0.407 3.586 -0.528
O 2.317 -1.308 -0.459
H 0.370 -2.682 -0.730
N 1.842 0.650 0.594
C 0.452 3.100 -0.077
H -1.680 -2.647 0.806
H -0.495 -1.648 -1.859

Structure: C=CCNC(=O)NCOC

24
C7H12N2O3
N -1.598 -0.236 0.431
H 1.984 -0.964 2.895
O -0.817 0.170 3.142
H -0.780 1.717 -0.823
H -0.575 0.155 -3.306
H -1.611 0.640 0.923
C -1.101 -0.297 -0.857
C 1.157 -1.132 3.584
H 1.690 2.814 -3.472
C -1.653 -1.405 1.225
N -0.891 0.927 -1.435
H -1.795 -2.264 0.582
C -0.127 -0.791 2.893
H 1.167 -2.183 3.862
H 1.276 -0.502 4.458
O -0.420 -1.678 1.931
C 2.085 1.921 -3.004
C 1.276 0.947 -2.591
H -2.445 -1.312 1.963
H -0.520 1.919 -3.218
O -0.922 -1.349 -1.440
H 1.680 0.055 -2.127
H 3.157 1.850 -2.897
C -0.216 0.999 -2.720

Structure: C=CCNC(=O)NCOC(C)=O

22
C6H9F3N2O2
H 0.454 -0.157 -1.376
C 0.721 -1.633 0.048
F -2.849 1.898 1.121
O 0.085 0.462 1.692
C -2.255 3.016 0.711
F -2.689 4.020 1.478
H -0.069 -2.219 0.523
C 1.285 -2.416 -1.116
C 0.025 0.635 0.488
C 1.723 -3.822 -0.823
C -0.747 2.921 0.756
N 0.234 -0.365 -0.415
H 2.231 -4.237 -1.687
H -0.352 3.886 0.447
N -0.247 1.866 -0.080
H -0.447 2.714 1.779
H 0.849 -4.429 -0.586
F -2.683 3.254 -0.541
H 2.379 -3.843 0.046
O 1.368 -1.920 -2.219
H -0.522 1.879 -1.047
H 1.505 -1.512 0.802

Structure: CC(=O)CNC(=O)NCC(F)(F)F